## Calculated electron affinities of radicals (isolated molecules, 298.15 K, from a machine-learned potential, ±0.4 kcal/mol)

radical,anion,electron affinity (kcal/mol)
CCC1CC1C[NH],CCC1CC1C[NH-],18.1
CCC1CC1CC[O],CCC1CC1CC[O-],44.6